# Binding of pairs of molecules, computed (isolated molecules, best geometry found, against the relaxed molecules far apart, machine-learned potential, ±0.1 kcal/mol)

pair	binding energy (kcal/mol)	closest contact
C[C@@H](F)CF with O=c1cccc[nH]1	7.9	F···H 1.93 Å